**Conformers of C=CCC[C@H](N=O)Oc1ccccc1, calculated (gas phase, atoms numbered as in the SMILES, hydrogens last, ±0.4 kJ/mol)**

conformer: shape, energy above the lowest (kJ/mol)
1: C1-C2-C3-C4 -112°; C2-C3-C4-C5 61°; C3-C4-C5-N6 -174°; C4-C5-N6-O7 -119°; C4-C5-O8-C9 -159°, 0.00
2: C1-C2-C3-C4 -113°; C2-C3-C4-C5 61°; C3-C4-C5-N6 178°; C4-C5-N6-O7 82°; C4-C5-O8-C9 -165°, 2.33
3: C1-C2-C3-C4 116°; C2-C3-C4-C5 178°; C3-C4-C5-N6 -171°; C4-C5-N6-O7 -116°; C4-C5-O8-C9 -163°, 4.37
4: C1-C2-C3-C4 0°; C2-C3-C4-C5 180°; C3-C4-C5-N6 -172°; C4-C5-N6-O7 -116°; C4-C5-O8-C9 -163°, 5.02
5: C1-C2-C3-C4 119°; C2-C3-C4-C5 -65°; C3-C4-C5-N6 -67°; C4-C5-N6-O7 -120°; C4-C5-O8-C9 -162°, 6.31